# Conformers of NC(=O)[C@]1(F)C[C@@H]1OC(F)(F)F, calculated (isolated molecules, atoms numbered as in the SMILES, hydrogens last, ±0.4 kJ/mol)

{"conformer": "1", "shape": "H13-N1-C2-O3 180°; N1-C2-C4-F5 -12°; C6-C7-O8-C9 -159°; C7-O8-C9-F10 179°", "delta_e_kj_per_mol": 0.0}
{"conformer": "2", "shape": "H13-N1-C2-O3 -5°; N1-C2-C4-F5 -17°; C6-C7-O8-C9 79°; C7-O8-C9-F10 -65°", "delta_e_kj_per_mol": 3.3}
{"conformer": "3", "shape": "H13-N1-C2-O3 -11°; N1-C2-C4-F5 -179°; C6-C7-O8-C9 -166°; C7-O8-C9-F10 178°; hydrogen bond N1-H···O8 2.16 Å", "delta_e_kj_per_mol": 16.5}